# Proton affinities (calculated, isolated molecules, 298.15 K, machine-learned potential, ±0.5 kcal/mol)

## C#CCOC(=O)C=C

| ion formed | atom | proton affinity (kcal/mol) |
| --- | --- | --- |
| C#CCOC(=[OH+])C=C | O | 198.1 |
| C#CC[OH+]C(=O)C=C | O | 178.2 |

## COC(=O)CN=CCS

| ion formed | atom | proton affinity (kcal/mol) |
| --- | --- | --- |
| COC(=O)C[NH+]=CCS | N | 222.6 |
| COC(=[OH+])CN=CCS | O | 208.8 |

## OOCCF

| ion formed | atom | proton affinity (kcal/mol) |
| --- | --- | --- |
| [OH2+]OCCF | O | 176.0 |
| O[OH+]CCF | O | 175.4 |

## CCC#CCNC(C)=O

| ion formed | atom | proton affinity (kcal/mol) |
| --- | --- | --- |
| CCC#CCNC(C)=[OH+] | O | 217.2 |